Calculated positions (Å), relaxed positions (Å), forces (meV/Å, ±9) and work on the way back, half of force times distance (meV), a distorted molecule. Atoms in the order of the SMILES, hydrogens last

CC(=O)N[C@@H](C=O)C[C@@H]1CO1

atom x y z x0 y0 z0 Fx Fy Fz work
C1 -0.352 -3.532 -0.274 -0.304 -3.637 -0.300 -618 -4893 1373 224
C2 0.070 -2.234 -0.676 0.099 -2.207 -0.551 -10826 1246 8775 408
O3 1.042 -1.963 -1.094 1.117 -1.910 -1.155 12253 3194 -6755 750
N4 -0.789 -1.240 -0.097 -0.746 -1.261 -0.066 2583 -2217 -1116 62
C5 -0.592 0.131 -0.218 -0.544 0.130 -0.367 7911 -4393 -5079 570
C6 -1.721 0.746 -0.092 -1.842 0.866 -0.124 -13845 7434 779 1271
O7 -2.907 0.285 0.219 -2.836 0.313 0.285 4904 615 -807 156
C8 0.654 0.611 0.432 0.593 0.745 0.467 -5731 9402 3769 871
C9 1.062 2.105 -0.003 1.046 2.064 -0.077 680 -7330 -6234 375
C10 1.489 3.109 0.777 1.447 3.164 0.795 792 4000 570 98
O11 0.210 3.121 0.106 0.171 3.181 0.148 -2668 1823 1456 137
H12 -1.183 -3.694 0.506 -1.107 -3.727 0.427 990 867 -1583 86
H13 -0.663 -3.862 -1.281 -0.628 -4.074 -1.243 -126 -1312 643 149
H14 0.519 -4.190 0.188 0.567 -4.189 0.042 -1527 1479 -1572 79
H15 -1.602 -1.574 0.271 -1.651 -1.512 0.300 -2566 -488 1047 63
H16 -0.309 0.314 -1.385 -0.282 0.242 -1.426 -744 -163 1802 -41
H17 -1.861 1.893 -0.431 -1.823 1.946 -0.320 1143 -2300 925 12
H18 1.375 0.007 0.432 1.428 0.044 0.433 5674 -4858 -292 60
H19 0.354 0.920 1.518 0.273 0.855 1.505 579 -1334 -1205 28
H20 1.442 2.143 -1.045 1.462 2.040 -1.079 324 -710 461 32
H21 2.050 3.941 0.450 2.149 3.905 0.434 1114 270 -481 54
H22 1.415 3.035 1.774 1.410 3.024 1.868 -296 -330 3523 168

Sum of the work: 5614 meV. Energy above the relaxed shape: 5265 meV